Reaction enthalpies from bond strengths, computed (gas phase, 298.15 K, bond dissociation enthalpies in kJ/mol, machine-learned potential, ±2 kJ/mol):

C#Cc1ccnnc1 + S (hydrogen sulfide) -> Sc1ccnnc1 + C#C (acetylene): ΔH 34.8 kJ/mol
  broken: C-C in C#Cc1ccnnc1 574.6, S-H in S (hydrogen sulfide) 380.5
  formed: C-S in Sc1ccnnc1 363.1, C-H in C#C (acetylene) 557.2

C#Cc1ccnnn1 + O (water) -> C#CO (hydroxyacetylene) + c1cnnnc1: ΔH 87.9 kJ/mol
  broken: C-C in C#Cc1ccnnn1 552.6, O-H in O (water) 496.4
  formed: C-O in C#CO (hydroxyacetylene) 512.3, C-H in c1cnnnc1 448.8

C#Cc1cnsc1NC + Cl (hydrogen chloride) -> C#Cc1cnsc1Cl + CN (methylamine): ΔH 56.7 kJ/mol
  broken: C-N in C#Cc1cnsc1NC 450.8, Cl-H in Cl (hydrogen chloride) 431.1
  formed: C-Cl in C#Cc1cnsc1Cl 408.9, N-H in CN (methylamine) 416.3